**Vibrations (calculated, isolated molecules, harmonic)**

CC[C@@H](Cl)C[Si](C)(C)C, C7H17ClSi

Frequencies (harmonic, cm-1): 39, 64, 96, 116, 147, 159, 170, 177, 194, 201, 220, 227, 230, 257, 331, 393, 461, 607, 619, 678, 689, 702, 708, 721, 773, 791, 830, 864, 878, 883, 918, 1040, 1055, 1100, 1123, 1173, 1238, 1269, 1287, 1288, 1295, 1332, 1338, 1393, 1419, 1442, 1458, 1461, 1463, 1470, 1473, 1479, 1482, 1505, 1514, 3004, 3024, 3025, 3029, 3029, 3041, 3055, 3068, 3086, 3105, 3106, 3107, 3109, 3112, 3115, 3130, 3132
Zero-point energy: 140.8 kcal/mol
Entropy at 298.15 K (vibrations below 60 cm^-1 counted as 60): 487.1 J/(mol K)
Rotational constants (GHz): 1.854, 0.623, 0.560

CC(C)(O)CC(N)=O, C5H11NO2

Frequencies (harmonic, cm-1): 41, 119, 198, 226, 230, 268, 316, 338, 360, 402, 458, 498, 536, 619, 637, 688, 809, 877, 914, 945, 955, 1009, 1027, 1093, 1161, 1186, 1257, 1289, 1298, 1398, 1409, 1421, 1450, 1463, 1485, 1498, 1510, 1518, 1629, 1744, 3034, 3041, 3045, 3096, 3112, 3123, 3128, 3131, 3609, 3692, 3752
Zero-point energy: 103.0 kcal/mol
Entropy at 298.15 K (vibrations below 60 cm^-1 counted as 60): 387.9 J/(mol K)
Rotational constants (GHz): 3.521, 1.386, 1.275

CN(C#N)Cc1nnn[nH]1, C4H6N6

Frequencies (harmonic, cm-1): 55, 74, 101, 174, 188, 236, 282, 377, 435, 560, 625, 632, 699, 739, 785, 816, 973, 998, 1059, 1076, 1080, 1103, 1149, 1162, 1252, 1273, 1352, 1362, 1389, 1462, 1471, 1485, 1501, 1518, 1587, 2268, 3036, 3086, 3126, 3149, 3167, 3608
Zero-point energy: 75.0 kcal/mol
Entropy at 298.15 K (vibrations below 60 cm^-1 counted as 60): 397.3 J/(mol K)
Rotational constants (GHz): 2.590, 1.031, 0.853

CC(=O)COc1cccc(S(C)(=O)=O)c1, C10H12O4S

Frequencies (harmonic, cm-1): 29, 30, 52, 73, 111, 136, 139, 197, 213, 257, 269, 280, 298, 320, 375, 430, 444, 460, 497, 515, 538, 554, 599, 618, 693, 701, 774, 782, 803, 869, 901, 910, 918, 975, 978, 997, 1009, 1014, 1095, 1099, 1111, 1123, 1187, 1194, 1237, 1278, 1279, 1321, 1344, 1351, 1379, 1381, 1401, 1459, 1462, 1467, 1474, 1479, 1490, 1514, 1629, 1647, 1780, 3047, 3060, 3060, 3117, 3118, 3166, 3170, 3176, 3196, 3210, 3213, 3220
Zero-point energy: 131.1 kcal/mol
Entropy at 298.15 K (vibrations below 60 cm^-1 counted as 60): 513.3 J/(mol K)
Rotational constants (GHz): 1.369, 0.253, 0.241

N[C@@H](Cl)c1ccccc1, C7H8ClN

Frequencies (harmonic, cm-1): 31, 115, 191, 278, 304, 370, 398, 408, 534, 601, 622, 674, 708, 776, 806, 820, 857, 934, 988, 1007, 1019, 1049, 1099, 1114, 1174, 1200, 1207, 1221, 1290, 1334, 1359, 1433, 1491, 1536, 1637, 1656, 1665, 3133, 3178, 3181, 3191, 3200, 3210, 3524, 3620
Zero-point energy: 86.0 kcal/mol
Entropy at 298.15 K (vibrations below 60 cm^-1 counted as 60): 375.7 J/(mol K)
Rotational constants (GHz): 2.842, 0.853, 0.797

COc1cc(=O)cco1, C6H6O3

Frequencies (harmonic, cm-1): 104, 154, 200, 231, 259, 405, 440, 505, 512, 562, 686, 726, 760, 810, 850, 942, 953, 962, 1048, 1109, 1188, 1209, 1246, 1275, 1307, 1423, 1438, 1486, 1507, 1516, 1629, 1689, 1726, 3046, 3123, 3181, 3228, 3247, 3250
Zero-point energy: 71.4 kcal/mol
Entropy at 298.15 K (vibrations below 60 cm^-1 counted as 60): 361.6 J/(mol K)
Rotational constants (GHz): 3.042, 1.348, 0.940